Heats of reaction (computed, isolated molecules, 298.15 K, machine-learned potential, ±0.6 kcal/mol)

{"reaction": "C=CC(=O)C(=O)c1ccccc1 + C#N = C=CC(O)(C#N)C(=O)c1ccccc1", "delta_h_kcal_per_mol": -12.0, "delta_g_kcal_per_mol": -0.2, "log10_k": 0.1}
{"reaction": "C=CC(=O)C(=O)c1ccccc1 + O = C=CC(=O)C(O)(O)c1ccccc1", "delta_h_kcal_per_mol": -7.7, "delta_g_kcal_per_mol": 3.8, "log10_k": -2.8}
{"reaction": "C=CC(=O)C(=O)c1ccccc1 + [H][H] = CCC(=O)C(=O)c1ccccc1", "delta_h_kcal_per_mol": -30.9, "delta_g_kcal_per_mol": -22.6, "log10_k": 16.5}
{"reaction": "C=CC(=O)C(=O)c1ccccc1 + ClCl = C=CC(=O)C(=O)c1ccc(Cl)cc1 + Cl", "delta_h_kcal_per_mol": -29.3, "delta_g_kcal_per_mol": -28.8, "log10_k": 21.1}
{"reaction": "C=CC(=O)C(=O)c1ccccc1 + NO = C=CC(=O)C(=NO)c1ccccc1 + O", "delta_h_kcal_per_mol": -11.4, "delta_g_kcal_per_mol": -9.9, "log10_k": 7.2}
{"reaction": "C=CC(=O)C(=O)c1ccccc1 + Br = CC(Br)C(=O)C(=O)c1ccccc1", "delta_h_kcal_per_mol": -17.8, "delta_g_kcal_per_mol": -6.9, "log10_k": 5.0}
{"reaction": "C=CC(=O)C(=O)c1ccccc1 + CN = C=CC(=NC)C(=O)c1ccccc1 + O", "delta_h_kcal_per_mol": -4.9, "delta_g_kcal_per_mol": -3.7, "log10_k": 2.7}
{"reaction": "C=CC(=O)C(=O)c1ccccc1 + CO = C=CC(O)(OC)C(=O)c1ccccc1", "delta_h_kcal_per_mol": -11.4, "delta_g_kcal_per_mol": 2.1, "log10_k": -1.5}
{"reaction": "NCCC(=O)NCN + C = CCC(=O)NCN + CN", "delta_h_kcal_per_mol": 7.1, "delta_g_kcal_per_mol": 4.2, "log10_k": -3.1}
{"reaction": "NCCC(=O)NCN + ClCl = NCNC(=O)CC(N)Cl + Cl", "delta_h_kcal_per_mol": -33.2, "delta_g_kcal_per_mol": -32.9, "log10_k": 24.1}
{"reaction": "NCCC(=O)NCN + O = NCCC(=O)O + NCN", "delta_h_kcal_per_mol": 7.2, "delta_g_kcal_per_mol": 5.9, "log10_k": -4.3}
{"reaction": "NCCC(=O)NCN + ClCl = NCCC(=O)NC(N)Cl + Cl", "delta_h_kcal_per_mol": -32.1, "delta_g_kcal_per_mol": -31.8, "log10_k": 23.3}
{"reaction": "O=C(O)C1C=CC=CC=C1 + Br = O=C(O)C1C=CCC(Br)C=C1", "delta_h_kcal_per_mol": -4.7, "delta_g_kcal_per_mol": 5.9, "log10_k": -4.3}
{"reaction": "O=C(O)C1C=CC=CC=C1 + C = CC1C=CC=CC=C1 + O=CO", "delta_h_kcal_per_mol": 7.9, "delta_g_kcal_per_mol": 6.0, "log10_k": -4.4}
{"reaction": "O=C(O)C1C=CC=CC=C1 + CN = CNC(=O)C1C=CC=CC=C1 + O", "delta_h_kcal_per_mol": -7.1, "delta_g_kcal_per_mol": -6.7, "log10_k": 4.9}
{"reaction": "O=C(O)C1C=CC=CC=C1 + O = O=C(O)C1C=CCC(O)C=C1", "delta_h_kcal_per_mol": 2.3, "delta_g_kcal_per_mol": 13.3, "log10_k": -9.7}
{"reaction": "O=C(O)C1C=CC=CC=C1 + Br = O=C(O)C1C=CC=CCC1Br", "delta_h_kcal_per_mol": -9.1, "delta_g_kcal_per_mol": 1.4, "log10_k": -1.0}
{"reaction": "O=C(O)C1C=CC=CC=C1 + [H][H] = O=C(O)C1C=CCCC=C1", "delta_h_kcal_per_mol": -16.0, "delta_g_kcal_per_mol": -7.5, "log10_k": 5.5}
{"reaction": "O=C(O)C1C=CC=CC=C1 + [H][H] = O=C(O)C1C=CC=CCC1", "delta_h_kcal_per_mol": -21.9, "delta_g_kcal_per_mol": -13.4, "log10_k": 9.8}
{"reaction": "O=C(O)C1C=CC=CC=C1 + O = O=C(O)C1C=CC=CC(O)C1", "delta_h_kcal_per_mol": -3.4, "delta_g_kcal_per_mol": 7.8, "log10_k": -5.7}